Reaction energies (computed, isolated molecules, 298.15 K, from a machine-learned potential, ±0.03 eV)

reaction                                                                                           type                                             reaction enthalpy (eV)  ΔG (eV)
OC1CC1C=CS → SC=CC1C=C1 + water (O)                                                                loss of water                                    1.437                   0.893
OC1CC1C=CS + methane (C) → C=CS + CC1CC1O                                                          exchange of groups with methane                  0.263                   0.167
OC1CC1C=CS + chlorine (ClCl) → OC1(Cl)CC1C=CS + hydrogen chloride (Cl)                             chlorination of a saturated carbon               -1.402                  -1.361
OC1CC1C=CS → SC=CC1=CC1 + water (O)                                                                loss of water                                    1.224                   0.706
OC=CC1CC1c1ccc(F)cc1 + chlorine (ClCl) → OC=CC1CC1c1ccc(F)c(Cl)c1 + hydrogen chloride (Cl)         chlorination of the aromatic ring                -1.161                  -1.134
OC=CC1CC1c1ccc(F)cc1 + chlorine (ClCl) → OC=CC1C(Cl)C1c1ccc(F)cc1 + hydrogen chloride (Cl)         chlorination of a saturated carbon               -1.204                  -1.176
OC=CC1CC1c1ccc(F)cc1 + nitric acid (O[N+](=O)[O-]) → O=[N+]([O-])c1cc(F)ccc1C1CC1C=CO + water (O)  nitration of the aromatic ring with nitric acid  -1.194                  -1.116
OC=CC1CC1c1ccc(F)cc1 + nitric acid (O[N+](=O)[O-]) → O=[N+]([O-])c1cc(C2CC2C=CO)ccc1F + water (O)  nitration of the aromatic ring with nitric acid  -1.067                  -0.994
OCC=CC1CC1C1CCC1 + bromine (BrBr) → OCC(Br)C(Br)C1CC1C1CCC1                                        addition of bromine to the C=C bond              -1.311                  -0.777
OCC=CC1CC1C1CCC1 + methane (C) → C=CC1CC1C1CCC1 + ethanol (CCO)                                    exchange of groups with methane                  0.202                   0.112
OCC=CC1CC1C1CCC1 + methane (C) → allyl alcohol (C=CCO) + CC1CC1C1CCC1                              exchange of groups with methane                  0.252                   0.156
OCC=CC1CC1C1CCC1 + hydrogen ([H][H]) → CCCCC1CC1C=CCO                                              opening of the four-membered ring with hydrogen  -1.415                  -1.094
OCC=CC1CC1c1cccs1 + methane (C) → allyl alcohol (C=CCO) + CC1CC1c1cccs1                            exchange of groups with methane                  0.287                   0.171
OCC=CC1CC1c1cccs1 + bromine (BrBr) → OCC(Br)C(Br)C1CC1c1cccs1                                      addition of bromine to the C=C bond              -1.284                  -0.759
OCC=CC1CC1c1cccs1 + methane (C) → C=CC1CC1c1cccs1 + ethanol (CCO)                                  exchange of groups with methane                  0.234                   0.121
OCC=CC1CC1c1cccs1 + nitric acid (O[N+](=O)[O-]) → O=[N+]([O-])c1ccc(C2CC2C=CCO)s1 + water (O)      nitration of the aromatic ring with nitric acid  -1.111                  -1.073